Binding of pairs of molecules, computed (isolated molecules, best geometry found, against the relaxed molecules far apart, ±0.004 eV):

pair	interaction energy (eV)
C[C@@H](O)C#N with benzonitrile, N#Cc1ccccc1	-0.455